**Reaction enthalpies from bond strengths (computed, gas phase, 298.15 K, bond dissociation enthalpies in kcal/mol, machine-learned potential, ±0.5 kcal/mol)**

CC(C)C1CNC1=O + chloromethane (CCl) → CCC(C)C1CNC1=O + hydrogen chloride (Cl)
Broken: C-H in CC(C)C1CNC1=O 102.1, C-Cl in chloromethane (CCl) 83.6
Formed: C-C in CCC(C)C1CNC1=O 89.6, H-Cl in hydrogen chloride (Cl) 103.0
ΔH = 185.7 - 192.6 = -6.9 kcal/mol